# Bond dissociation enthalpies, computed (isolated molecules, 298.15 K, some bonds left out, from a machine-learned potential, ±2 kJ/mol)

## CP(CS(=O)(=O)c1ccc2c[nH]nc2c1)C(C=NO)S(N)(=O)=O

| bond | radicals formed | bond dissociation enthalpy (kJ/mol) |
| --- | --- | --- |
| C-P | [CH3] (methyl radical) + NS(=O)(=O)C(C=NO)[P]CS(=O)(=O)c1ccc2c[nH]nc2c1 | 310.3 |
| C-P | C[P]C(C=NO)S(N)(=O)=O + [CH2]S(=O)(=O)c1ccc2c[nH]nc2c1 | 332.2 |
| C-S | [CH2]P(C)C(C=NO)S(N)(=O)=O + O=[S](=O)c1ccc2c[nH]nc2c1 | 295.4 |
| C-S | CP(C[S](=O)=O)C(C=NO)S(N)(=O)=O + [c]1ccc2c[nH]nc2c1 | 357.3 |
| C-P | C[P]CS(=O)(=O)c1ccc2c[nH]nc2c1 + NS(=O)(=O)[CH]C=NO | 262.8 |
| C-C | CP([CH]S(N)(=O)=O)CS(=O)(=O)c1ccc2c[nH]nc2c1 + [CH]=NO | 384.6 |
| N-O | CP(CS(=O)(=O)c1ccc2c[nH]nc2c1)C(C=[N])S(N)(=O)=O + [OH] (hydroxyl radical) | 271.3 |
| C-S | CP([CH]C=NO)CS(=O)(=O)c1ccc2c[nH]nc2c1 + N[S](=O)=O | 235.3 |
| N-S | CP(CS(=O)(=O)c1ccc2c[nH]nc2c1)C(C=NO)[S](=O)=O + [NH2] (amino radical) | 316.9 |
| C-H | [CH2]P(CS(=O)(=O)c1ccc2c[nH]nc2c1)C(C=NO)S(N)(=O)=O + [H] (hydrogen atom) | 414.8 |
| C-H | CP([CH]S(=O)(=O)c1ccc2c[nH]nc2c1)C(C=NO)S(N)(=O)=O + [H] (hydrogen atom) | 398.0 |
| C-H | CP(CS(=O)(=O)c1[c]cc2c[nH]nc2c1)C(C=NO)S(N)(=O)=O + [H] (hydrogen atom) | 483.4 |
| C-H | CP(CS(=O)(=O)c1c[c]c2c[nH]nc2c1)C(C=NO)S(N)(=O)=O + [H] (hydrogen atom) | 477.2 |
| C-H | CP(CS(=O)(=O)c1ccc2[c][nH]nc2c1)C(C=NO)S(N)(=O)=O + [H] (hydrogen atom) | 506.7 |
| N-H | CP(CS(=O)(=O)c1ccc2c(c1)=N[N]C=2)C(C=NO)S(N)(=O)=O + [H] (hydrogen atom) | 403.1 |
| C-H | CP(CS(=O)(=O)c1[c]c2n[nH]cc2cc1)C(C=NO)S(N)(=O)=O + [H] (hydrogen atom) | 480.2 |
| C-H | CP(CS(=O)(=O)c1ccc2c[nH]nc2c1)[C](C=NO)S(N)(=O)=O + [H] (hydrogen atom) | 353.2 |
| C-H | CP(CS(=O)(=O)c1ccc2c[nH]nc2c1)C([C]=NO)S(N)(=O)=O + [H] (hydrogen atom) | 437.6 |
| O-H | CP(CS(=O)(=O)c1ccc2c[nH]nc2c1)C(C=N[O])S(N)(=O)=O + [H] (hydrogen atom) | 365.1 |
| N-H | CP(CS(=O)(=O)c1ccc2c[nH]nc2c1)C(C=NO)S([NH])(=O)=O + [H] (hydrogen atom) | 448.1 |

## CS(=O)(=O)c1ccc(CO)[nH]1

| bond | radicals formed | bond dissociation enthalpy (kJ/mol) |
| --- | --- | --- |
| C-S | [CH3] (methyl radical) + O=[S](=O)c1ccc(CO)[nH]1 | 302.4 |
| C-S | C[S](=O)=O + OCc1cc[c][nH]1 | 378.2 |
| C-C | CS(=O)(=O)c1cc[c][nH]1 + [CH2]O | 451.1 |
| C-O | [CH2]c1ccc(S(C)(=O)=O)[nH]1 + [OH] (hydroxyl radical) | 334.2 |
| C-H | [CH2]S(=O)(=O)c1ccc(CO)[nH]1 + [H] (hydrogen atom) | 433.0 |
| C-H | CS(=O)(=O)c1[c]cc(CO)[nH]1 + [H] (hydrogen atom) | 504.5 |
| C-H | CS(=O)(=O)c1c[c]c(CO)[nH]1 + [H] (hydrogen atom) | 500.6 |
| C-H | CS(=O)(=O)c1ccc([CH]O)[nH]1 + [H] (hydrogen atom) | 348.0 |
| O-H | CS(=O)(=O)c1ccc(C[O])[nH]1 + [H] (hydrogen atom) | 442.7 |
| N-H | CS(=O)(=O)C1=CC=C(CO)[N]1 + [H] (hydrogen atom) | 403.0 |

## c1ccc(-c2cc[nH]n2)cc1

| bond | radicals formed | bond dissociation enthalpy (kJ/mol) |
| --- | --- | --- |
| C-C | [c]1ccccc1 (phenyl radical) + [c]1cc[nH]n1 | 519.1 |
| C-H | [c]1ccc(-c2cc[nH]n2)cc1 + [H] (hydrogen atom) | 472.3 |
| C-H | [c]1cccc(-c2cc[nH]n2)c1 + [H] (hydrogen atom) | 470.6 |
| C-H | [c]1ccccc1-c1cc[nH]n1 + [H] (hydrogen atom) | 469.8 |
| C-H | [c]1c[nH]nc1-c1ccccc1 + [H] (hydrogen atom) | 502.7 |
| C-H | [c]1cc(-c2ccccc2)n[nH]1 + [H] (hydrogen atom) | 500.2 |
| N-H | C1=CC(c2ccccc2)=N[N]1 + [H] (hydrogen atom) | 423.4 |

## CC(C)(C)C=NOC(=O)CCN

| bond | radicals formed | bond dissociation enthalpy (kJ/mol) |
| --- | --- | --- |
| C-C | [CH3] (methyl radical) + C[C](C)C=NOC(=O)CCN | 320.1 |
| C-C | C[C](C)C (tert-butyl radical) + [CH]=NOC(=O)CCN | 396.5 |
| N-O | CC(C)(C)C=[N] + NCCC([O])=O | 214.1 |
| C-O | CC(C)(C)C=N[O] + NCC[C]=O | 309.1 |
| C-C | CC(C)(C)C=NO[C]=O + [CH2]CN | 387.5 |
| C-C | [CH2]C(=O)ON=CC(C)(C)C + [CH2]N | 336.3 |
| C-N | [CH2]CC(=O)ON=CC(C)(C)C + [NH2] (amino radical) | 364.4 |
| C-H | [CH2]C(C)(C)C=NOC(=O)CCN + [H] (hydrogen atom) | 432.0 |
| C-H | CC(C)(C)C=NOC(=O)[CH]CN + [H] (hydrogen atom) | 404.4 |
| C-H | CC(C)(C)C=NOC(=O)C[CH]N + [H] (hydrogen atom) | 385.3 |
| N-H | CC(C)(C)C=NOC(=O)CC[NH] + [H] (hydrogen atom) | 424.1 |